## Computed reaction thermochemistry (isolated molecules, 298.15 K, from a machine-learned potential, ±0.03 eV)

| reaction | type | ΔH (eV) |
| --- | --- | --- |
| CCC(=O)N(C)CC + methane, C = ethane, CC + CCC(=O)N(C)C | exchange of groups with methane | 0.193 |
| CCC(=O)N(C)CC + chlorine, ClCl = CCC(=O)N(C)CCCl + hydrogen chloride, Cl | chlorination of a saturated carbon | -1.270 |
| Oc1cc2cccc(S)c2[nH]1 + chlorine, ClCl = Oc1cc2cc(Cl)cc(S)c2[nH]1 + hydrogen chloride, Cl | chlorination of the aromatic ring | -1.261 |
| Oc1cc2cccc(S)c2[nH]1 + nitric acid, O[N+](=O)[O-] = O=[N+]([O-])c1ccc(S)c2[nH]c(O)cc12 + water, O | nitration of the aromatic ring with nitric acid | -1.376 |
| CCPCc1cccs1 + methane, C = CCPC + 2-methylthiophene, Cc1cccs1 | exchange of groups with methane | 0.132 |
| CCPCc1cccs1 + chlorine, ClCl = CC(Cl)PCc1cccs1 + hydrogen chloride, Cl | chlorination of a saturated carbon | -1.334 |
| COc1ccc(C=CCCl)cc1 + chlorine, ClCl = COc1ccc(C=CC(Cl)Cl)cc1 + hydrogen chloride, Cl | chlorination of a saturated carbon | -1.168 |
| COc1ccc(C=CCCl)cc1 + chlorine, ClCl = COc1ccc(C=CCCl)cc1Cl + hydrogen chloride, Cl | chlorination of the aromatic ring | -1.192 |